# Vibrations, computed (gas phase, harmonic)

## CC(C)c1cc[nH]c1/C=N\O, C8H12N2O

Vibrational wavenumbers, cm⁻¹: 14, 77, 140, 151, 180, 235, 240, 256, 279, 368, 375, 408, 492, 533, 564, 596, 664, 672, 721, 762, 846, 867, 895, 899, 913, 930, 938, 972, 1045, 1070, 1112, 1140, 1168, 1204, 1286, 1323, 1342, 1346, 1355, 1380, 1401, 1420, 1458, 1486, 1492, 1496, 1506, 1509, 1526, 1585, 1693, 3031, 3033, 3043, 3104, 3110, 3117, 3119, 3195, 3245, 3270, 3676, 3855
Zero-point energy: 121.7 kcal/mol
Entropy at 298.15 K (vibrations below 60 cm^-1 counted as 60): 429.7 J/(mol K)
Rotational constants (GHz): 1.867, 0.731, 0.591

## CC(C)c1ccc(B(O)O)nc1, C8H12BNO2

Vibrational wavenumbers, cm⁻¹: 34, 68, 87, 118, 172, 211, 235, 257, 270, 338, 346, 407, 429, 468, 530, 546, 578, 645, 661, 665, 715, 793, 803, 870, 913, 933, 953, 975, 1001, 1018, 1045, 1069, 1080, 1140, 1141, 1164, 1184, 1242, 1273, 1307, 1350, 1351, 1402, 1404, 1422, 1434, 1462, 1493, 1498, 1510, 1513, 1529, 1604, 1643, 3033, 3033, 3036, 3107, 3112, 3118, 3120, 3152, 3175, 3202, 3751, 3863
Zero-point energy: 124.4 kcal/mol
Entropy at 298.15 K (vibrations below 60 cm^-1 counted as 60): 448.2 J/(mol K)
Rotational constants (GHz): 2.571, 0.437, 0.406